Calculated positions (Å), relaxed molecules. Atoms in the order of the SMILES, hydrogens last

Fc1ccc([C@H]2[C@@H]3[C@@H](CCl)[C@H]23)cc1:

atom x y z
F1 2.383 3.878 -2.116
C2 1.867 2.845 -1.428
C3 2.332 1.571 -1.692
C4 1.793 0.509 -0.974
C5 0.807 0.718 -0.011
C6 0.267 -0.425 0.782
C7 -1.212 -0.644 0.824
C8 -1.207 -2.097 1.162
C9 -2.401 -2.912 0.779
Cl10 -3.682 -2.799 2.025
C11 -0.344 -1.581 0.053
C12 0.366 2.020 0.227
C13 0.892 3.095 -0.482
H14 3.094 1.422 -2.441
H15 2.146 -0.496 -1.164
H16 0.822 -0.658 1.689
H17 -2.016 -0.021 0.475
H18 -0.723 -2.404 2.087
H19 -2.835 -2.558 -0.153
H20 -2.158 -3.966 0.688
H21 -0.356 -1.801 -0.999
H22 -0.396 2.195 0.974
H23 0.559 4.107 -0.307

Angles: F1–C2–C3 119°, F1–C2–C13 119°, C3–C2–C13 122°, C2–C3–C4 118°, C3–C4–C5 121°, C4–C5–C6 121°, C4–C5–C12 119°, C6–C5–C12 121°, C5–C6–C7 119°, C5–C6–C11 119°, C7–C6–C11 60°, C6–C7–C8 98°, C6–C7–C11 60°, C8–C7–C11 60°, C7–C8–C9 118°, C7–C8–C11 60°, C9–C8–C11 117°, C8–C9–Cl10 111°, C6–C11–C7 60°, C6–C11–C8 98°, C7–C11–C8 60°, C5–C12–C13 121°, C2–C13–C12 118°

C=CCS/C=C\Oc1ccccc1:

atom x y z
C1 4.405 -1.144 -2.149
C2 3.421 -0.607 -2.870
C3 2.045 -1.173 -2.936
S4 0.781 -0.024 -2.313
C5 1.292 0.075 -0.647
C6 0.502 0.518 0.329
O7 -0.757 0.981 0.055
C8 -1.712 0.796 1.024
C9 -2.760 1.708 1.045
C10 -3.775 1.558 1.980
C11 -3.744 0.507 2.893
C12 -2.694 -0.400 2.856
C13 -1.672 -0.266 1.920
H14 5.390 -0.701 -2.123
H15 4.248 -2.048 -1.577
H16 3.592 0.304 -3.432
H17 1.977 -2.114 -2.391
H18 1.743 -1.354 -3.968
H19 2.319 -0.180 -0.421
H20 0.830 0.603 1.356
H21 -2.763 2.520 0.331
H22 -4.589 2.268 1.998
H23 -4.536 0.395 3.620
H24 -2.669 -1.228 3.552
H25 -0.871 -0.990 1.871

Angles: C1–C2–C3 124°, C2–C3–S4 113°, C3–S4–C5 99°, S4–C5–C6 123°, C5–C6–O7 121°, C6–O7–C8 117°, O7–C8–C9 117°, O7–C8–C13 123°, C9–C8–C13 121°, C8–C9–C10 119°, C9–C10–C11 120°, C10–C11–C12 120°, C11–C12–C13 121°, C8–C13–C12 119°

N=C(CN)c1ccc(N)cc1:

atom x y z
N1 0.995 1.627 -1.878
C2 0.052 1.243 -1.108
C3 -1.285 1.962 -1.027
N4 -1.266 3.199 -1.793
C5 0.244 0.054 -0.248
C6 -0.798 -0.513 0.485
C7 -0.595 -1.639 1.272
C8 0.668 -2.225 1.354
N9 0.871 -3.384 2.099
C10 1.718 -1.659 0.622
C11 1.506 -0.543 -0.164
H12 0.669 2.443 -2.399
H13 -1.536 2.105 0.030
H14 -2.053 1.307 -1.444
H15 -2.204 3.497 -2.011
H16 -0.832 3.942 -1.262
H17 -1.792 -0.088 0.448
H18 -1.420 -2.067 1.827
H19 0.218 -3.521 2.852
H20 1.820 -3.526 2.401
H21 2.703 -2.106 0.674
H22 2.317 -0.107 -0.731

Angles: N1–C2–C3 123°, N1–C2–C5 120°, C3–C2–C5 118°, C2–C3–N4 111°, C2–C5–C6 122°, C2–C5–C11 120°, C6–C5–C11 118°, C5–C6–C7 121°, C6–C7–C8 120°, C7–C8–N9 121°, C7–C8–C10 119°, N9–C8–C10 120°, C8–C10–C11 121°, C5–C11–C10 121°